Enthalpies of isomers, computed (isolated molecules, 298.15 K):

C8H16N2O (±0.2 kcal/mol)

isomer: ΔH relative to the lowest isomer listed (kcal/mol)
- ON[C@@H]1CC[C@H]2CCC[C@@H]2N1: 0.0
- ON[C@@H]1CC[C@H]2CCC[C@H]2N1: 0.4
- ON[C@@H]1CC[C@@H]2CCC[C@@H]2N1: 0.9
- ON[C@@H]1CC[C@@H]2CCC[C@H]2N1: 1.2

C13H11N (±0.2 kcal/mol)

- C#C[C@H]1C=C[C@@H](c2ccncc2)C=C1: 0.0
- C#C[C@H]1C=C[C@H](c2ccncc2)C=C1: 0.4

C9H7BrN2O (±0.6 kcal/mol)

- N#Cc1cccc(C(=O)NCBr)c1: 0.0
- N#C[C@@H](Br)NC(=O)c1ccccc1: 6.7
- N#Cc1ccc(C/C(Br)=N/O)cc1: 43.9
- N#Cc1ccc(C[C@@H](Br)N=O)cc1: 61.6
- N#Cc1ccc([C@@H](CBr)N=O)cc1: 62.2

C14H14BrF3N4O (±0.3 kcal/mol)

- CC(=O)N[C@@]1(C)[C@@](Br)(C#N)[C@@]1(CNc1cccnc1)C(F)(F)F: 0.0
- CC(=O)N[C@@]1(C)[C@@](Br)(C#N)[C@]1(CNc1cccnc1)C(F)(F)F: 0.0
- CC(=O)N[C@@]1(C)[C@](Br)(C#N)[C@]1(CNc1cccnc1)C(F)(F)F: 0.2
- CC(=O)N[C@@]1(C)[C@](Br)(C#N)[C@@]1(CNc1cccnc1)C(F)(F)F: 0.4

C5H12NO4P (±0.2 kcal/mol)

- COP(=O)(OC)O/C=C\CN: 0.0
- COP(=O)(OC)O/C=C/CN: 0.1

C4H9BO3 (±0.18 kcal/mol)

- CO[C@@H]1C[C@@H]1B(O)O: 0.0
- CO[C@@H]1C[C@H]1B(O)O: 2.7